**Bond strengths, computed (gas phase, 298.15 K, some bonds left out, from a machine-learned potential, ±0.6 kcal/mol)**

COCC1C(=O)NC(=O)C1C(=O)OC

{"bond": "C-C", "radicals_formed": "[CH2]OC + COC(=O)C1[CH]C(=O)NC1=O", "bond_dissociation_enthalpy_kcal_per_mol": 84.9}
{"bond": "C-O", "radicals_formed": "methyl radical, [CH3] + COC(=O)C1C(=O)NC(=O)C1C[O]", "bond_dissociation_enthalpy_kcal_per_mol": 85.2}
{"bond": "C-C", "radicals_formed": "COCC1[CH]C(=O)NC1=O + CO[C]=O", "bond_dissociation_enthalpy_kcal_per_mol": 87.3}
{"bond": "C-O", "radicals_formed": "methoxy radical, C[O] + [CH2]C1C(=O)NC(=O)C1C(=O)OC", "bond_dissociation_enthalpy_kcal_per_mol": 87.7}
{"bond": "C-O", "radicals_formed": "COCC1C(=O)NC(=O)C1C([O])=O + methyl radical, [CH3]", "bond_dissociation_enthalpy_kcal_per_mol": 89.8}
{"bond": "C-H", "radicals_formed": "COCC1[C](C(=O)OC)C(=O)NC1=O + hydrogen atom, [H]", "bond_dissociation_enthalpy_kcal_per_mol": 92.8}
{"bond": "C-H", "radicals_formed": "COC[C]1C(=O)NC(=O)C1C(=O)OC + hydrogen atom, [H]", "bond_dissociation_enthalpy_kcal_per_mol": 94.2}
{"bond": "C-H", "radicals_formed": "CO[CH]C1C(=O)NC(=O)C1C(=O)OC + hydrogen atom, [H]", "bond_dissociation_enthalpy_kcal_per_mol": 96.7}
{"bond": "C-H", "radicals_formed": "[CH2]OCC1C(=O)NC(=O)C1C(=O)OC + hydrogen atom, [H]", "bond_dissociation_enthalpy_kcal_per_mol": 97.3}
{"bond": "C-H", "radicals_formed": "[CH2]OC(=O)C1C(=O)NC(=O)C1COC + hydrogen atom, [H]", "bond_dissociation_enthalpy_kcal_per_mol": 100.1}
{"bond": "C-O", "radicals_formed": "COCC1C(=O)NC(=O)C1[C]=O + methoxy radical, C[O]", "bond_dissociation_enthalpy_kcal_per_mol": 102.5}
{"bond": "N-H", "radicals_formed": "COCC1C(=O)[N]C(=O)C1C(=O)OC + hydrogen atom, [H]", "bond_dissociation_enthalpy_kcal_per_mol": 123.1}

FC1CCCNCC1

{"bond": "C-H", "radicals_formed": "FC1C[CH]NCCC1 + hydrogen atom, [H]", "bond_dissociation_enthalpy_kcal_per_mol": 89.5}
{"bond": "C-H", "radicals_formed": "FC1CC[CH]NCC1 + hydrogen atom, [H]", "bond_dissociation_enthalpy_kcal_per_mol": 89.7}
{"bond": "N-H", "radicals_formed": "FC1CCC[N]CC1 + hydrogen atom, [H]", "bond_dissociation_enthalpy_kcal_per_mol": 93.8}
{"bond": "C-H", "radicals_formed": "FC1C[CH]CNCC1 + hydrogen atom, [H]", "bond_dissociation_enthalpy_kcal_per_mol": 96.5}
{"bond": "C-H", "radicals_formed": "F[C]1CCCNCC1 + hydrogen atom, [H]", "bond_dissociation_enthalpy_kcal_per_mol": 97.2}
{"bond": "C-H", "radicals_formed": "FC1[CH]CCNCC1 + hydrogen atom, [H]", "bond_dissociation_enthalpy_kcal_per_mol": 98.3}
{"bond": "C-H", "radicals_formed": "FC1[CH]CNCCC1 + hydrogen atom, [H]", "bond_dissociation_enthalpy_kcal_per_mol": 98.4}
{"bond": "C-F", "radicals_formed": "fluorine atom, [F] + [CH]1CCCNCC1", "bond_dissociation_enthalpy_kcal_per_mol": 113.1}

CC(Oc1ncnc(N)n1)S(N)(=O)=O

{"bond": "C-S", "radicals_formed": "C[CH]Oc1ncnc(N)n1 + N[S](=O)=O", "bond_dissociation_enthalpy_kcal_per_mol": 70.2}
{"bond": "N-S", "radicals_formed": "CC(Oc1ncnc(N)n1)[S](=O)=O + amino radical, [NH2]", "bond_dissociation_enthalpy_kcal_per_mol": 76.7}
{"bond": "C-O", "radicals_formed": "C[CH]S(N)(=O)=O + Nc1ncnc([O])n1", "bond_dissociation_enthalpy_kcal_per_mol": 88.9}
{"bond": "C-C", "radicals_formed": "methyl radical, [CH3] + Nc1ncnc(O[CH]S(N)(=O)=O)n1", "bond_dissociation_enthalpy_kcal_per_mol": 91.9}
{"bond": "C-H", "radicals_formed": "C[C](Oc1ncnc(N)n1)S(N)(=O)=O + hydrogen atom, [H]", "bond_dissociation_enthalpy_kcal_per_mol": 99.7}
{"bond": "C-H", "radicals_formed": "[CH2]C(Oc1ncnc(N)n1)S(N)(=O)=O + hydrogen atom, [H]", "bond_dissociation_enthalpy_kcal_per_mol": 102.6}
{"bond": "N-H", "radicals_formed": "CC(Oc1ncnc(N)n1)S([NH])(=O)=O + hydrogen atom, [H]", "bond_dissociation_enthalpy_kcal_per_mol": 107.4}
{"bond": "C-H", "radicals_formed": "CC(Oc1n[c]nc(N)n1)S(N)(=O)=O + hydrogen atom, [H]", "bond_dissociation_enthalpy_kcal_per_mol": 108.2}
{"bond": "C-O", "radicals_formed": "CC([O])S(N)(=O)=O + Nc1n[c]ncn1", "bond_dissociation_enthalpy_kcal_per_mol": 108.5}
{"bond": "N-H", "radicals_formed": "CC(Oc1ncnc([NH])n1)S(N)(=O)=O + hydrogen atom, [H]", "bond_dissociation_enthalpy_kcal_per_mol": 110.9}
{"bond": "C-N", "radicals_formed": "CC(Oc1n[c]ncn1)S(N)(=O)=O + amino radical, [NH2]", "bond_dissociation_enthalpy_kcal_per_mol": 115.0}

CC(=O)OCC(=O)NCc1ccc(F)cc1

{"bond": "C-H", "radicals_formed": "CC(=O)OCC(=O)N[CH]c1ccc(F)cc1 + hydrogen atom, [H]", "bond_dissociation_enthalpy_kcal_per_mol": 83.0}
{"bond": "C-O", "radicals_formed": "CC([O])=O + [CH2]C(=O)NCc1ccc(F)cc1", "bond_dissociation_enthalpy_kcal_per_mol": 84.3}
{"bond": "C-N", "radicals_formed": "CC(=O)OCC([NH])=O + [CH2]c1ccc(F)cc1", "bond_dissociation_enthalpy_kcal_per_mol": 85.1}
{"bond": "C-C", "radicals_formed": "[CH2]OC(C)=O + O=[C]NCc1ccc(F)cc1", "bond_dissociation_enthalpy_kcal_per_mol": 86.7}
{"bond": "C-H", "radicals_formed": "CC(=O)O[CH]C(=O)NCc1ccc(F)cc1 + hydrogen atom, [H]", "bond_dissociation_enthalpy_kcal_per_mol": 92.8}
{"bond": "C-C", "radicals_formed": "methyl radical, [CH3] + O=[C]OCC(=O)NCc1ccc(F)cc1", "bond_dissociation_enthalpy_kcal_per_mol": 94.9}
{"bond": "C-C", "radicals_formed": "[CH2]NC(=O)COC(C)=O + Fc1cc[c]cc1", "bond_dissociation_enthalpy_kcal_per_mol": 96.8}
{"bond": "C-O", "radicals_formed": "acetyl radical, C[C]=O + [O]CC(=O)NCc1ccc(F)cc1", "bond_dissociation_enthalpy_kcal_per_mol": 97.9}
{"bond": "C-N", "radicals_formed": "CC(=O)OC[C]=O + [NH]Cc1ccc(F)cc1", "bond_dissociation_enthalpy_kcal_per_mol": 98.5}
{"bond": "C-H", "radicals_formed": "[CH2]C(=O)OCC(=O)NCc1ccc(F)cc1 + hydrogen atom, [H]", "bond_dissociation_enthalpy_kcal_per_mol": 98.7}
{"bond": "N-H", "radicals_formed": "CC(=O)OCC(=O)[N]Cc1ccc(F)cc1 + hydrogen atom, [H]", "bond_dissociation_enthalpy_kcal_per_mol": 107.4}
{"bond": "C-H", "radicals_formed": "CC(=O)OCC(=O)NCc1[c]cc(F)cc1 + hydrogen atom, [H]", "bond_dissociation_enthalpy_kcal_per_mol": 112.6}
{"bond": "C-H", "radicals_formed": "CC(=O)OCC(=O)NCc1c[c]c(F)cc1 + hydrogen atom, [H]", "bond_dissociation_enthalpy_kcal_per_mol": 115.0}
{"bond": "C-F", "radicals_formed": "CC(=O)OCC(=O)NCc1cc[c]cc1 + fluorine atom, [F]", "bond_dissociation_enthalpy_kcal_per_mol": 126.4}

C=CCCN(C=O)CNC(C)=O

{"bond": "C-C", "radicals_formed": "allyl radical, [CH2]C=C + [CH2]N(C=O)CNC(C)=O", "bond_dissociation_enthalpy_kcal_per_mol": 69.7}
{"bond": "C-H", "radicals_formed": "C=C[CH]CN(C=O)CNC(C)=O + hydrogen atom, [H]", "bond_dissociation_enthalpy_kcal_per_mol": 85.0}
{"bond": "C-C", "radicals_formed": "C=CCCN(C=O)CN[C]=O + methyl radical, [CH3]", "bond_dissociation_enthalpy_kcal_per_mol": 89.5}
{"bond": "C-N", "radicals_formed": "C=CCC[N]C=O + [CH2]NC(C)=O", "bond_dissociation_enthalpy_kcal_per_mol": 91.5}
{"bond": "C-H", "radicals_formed": "C=CCCN([CH]NC(C)=O)C=O + hydrogen atom, [H]", "bond_dissociation_enthalpy_kcal_per_mol": 91.7}
{"bond": "C-N", "radicals_formed": "[CH2]N(C=O)CCC=C + CC([NH])=O", "bond_dissociation_enthalpy_kcal_per_mol": 92.4}
{"bond": "C-H", "radicals_formed": "C=CC[CH]N(C=O)CNC(C)=O + hydrogen atom, [H]", "bond_dissociation_enthalpy_kcal_per_mol": 94.0}
{"bond": "C-H", "radicals_formed": "C=CCCN([C]=O)CNC(C)=O + hydrogen atom, [H]", "bond_dissociation_enthalpy_kcal_per_mol": 95.3}
{"bond": "C-N", "radicals_formed": "C=CCC[N]CNC(C)=O + formyl radical, [CH]=O", "bond_dissociation_enthalpy_kcal_per_mol": 96.8}
{"bond": "C-N", "radicals_formed": "[CH2]CC=C + CC(=O)NC[N]C=O", "bond_dissociation_enthalpy_kcal_per_mol": 97.2}
{"bond": "C-H", "radicals_formed": "[CH2]C(=O)NCN(C=O)CCC=C + hydrogen atom, [H]", "bond_dissociation_enthalpy_kcal_per_mol": 97.5}
{"bond": "C-N", "radicals_formed": "C=CCCN(C=O)C[NH] + acetyl radical, C[C]=O", "bond_dissociation_enthalpy_kcal_per_mol": 99.2}
{"bond": "C-C", "radicals_formed": "vinyl radical, [CH]=C + [CH2]CN(C=O)CNC(C)=O", "bond_dissociation_enthalpy_kcal_per_mol": 101.0}
{"bond": "C-H", "radicals_formed": "C=[C]CCN(C=O)CNC(C)=O + hydrogen atom, [H]", "bond_dissociation_enthalpy_kcal_per_mol": 107.9}
{"bond": "N-H", "radicals_formed": "C=CCCN(C=O)C[N]C(C)=O + hydrogen atom, [H]", "bond_dissociation_enthalpy_kcal_per_mol": 110.5}
{"bond": "C-H", "radicals_formed": "[CH]=CCCN(C=O)CNC(C)=O + hydrogen atom, [H]", "bond_dissociation_enthalpy_kcal_per_mol": 111.2}

CN(C)C(CCCl)C(=O)O

{"bond": "C-C", "radicals_formed": "CN(C)[CH]C(=O)O + [CH2]CCl", "bond_dissociation_enthalpy_kcal_per_mol": 69.5}
{"bond": "C-N", "radicals_formed": "C[N]C + O=C(O)[CH]CCCl", "bond_dissociation_enthalpy_kcal_per_mol": 71.8}
{"bond": "C-N", "radicals_formed": "methyl radical, [CH3] + C[N]C(CCCl)C(=O)O", "bond_dissociation_enthalpy_kcal_per_mol": 77.6}
{"bond": "C-H", "radicals_formed": "CN(C)[C](CCCl)C(=O)O + hydrogen atom, [H]", "bond_dissociation_enthalpy_kcal_per_mol": 82.1}
{"bond": "C-C", "radicals_formed": "CN(C)[CH]CCCl + O=[C]O", "bond_dissociation_enthalpy_kcal_per_mol": 82.4}
{"bond": "C-Cl", "radicals_formed": "[CH2]CC(C(=O)O)N(C)C + chlorine atom, [Cl]", "bond_dissociation_enthalpy_kcal_per_mol": 84.1}
{"bond": "C-C", "radicals_formed": "[CH2]C(C(=O)O)N(C)C + [CH2]Cl", "bond_dissociation_enthalpy_kcal_per_mol": 88.0}
{"bond": "C-H", "radicals_formed": "[CH2]N(C)C(CCCl)C(=O)O + hydrogen atom, [H]", "bond_dissociation_enthalpy_kcal_per_mol": 92.3}
{"bond": "C-H", "radicals_formed": "CN(C)C(C[CH]Cl)C(=O)O + hydrogen atom, [H]", "bond_dissociation_enthalpy_kcal_per_mol": 96.2}
{"bond": "C-H", "radicals_formed": "CN(C)C([CH]CCl)C(=O)O + hydrogen atom, [H]", "bond_dissociation_enthalpy_kcal_per_mol": 98.7}
{"bond": "C-O", "radicals_formed": "CN(C)C([C]=O)CCCl + hydroxyl radical, [OH]", "bond_dissociation_enthalpy_kcal_per_mol": 106.9}

C=CC([SiH3])SC=Cc1ccc(F)cc1

{"bond": "C-S", "radicals_formed": "C=C[CH][SiH3] + Fc1ccc(C=C[S])cc1", "bond_dissociation_enthalpy_kcal_per_mol": 48.9}
{"bond": "C-Si", "radicals_formed": "C=C[CH]SC=Cc1ccc(F)cc1 + [SiH3]", "bond_dissociation_enthalpy_kcal_per_mol": 67.8}
{"bond": "C-H", "radicals_formed": "C=C[C]([SiH3])SC=Cc1ccc(F)cc1 + hydrogen atom, [H]", "bond_dissociation_enthalpy_kcal_per_mol": 81.2}
{"bond": "C-S", "radicals_formed": "C=CC([SiH3])[S] + [CH]=Cc1ccc(F)cc1", "bond_dissociation_enthalpy_kcal_per_mol": 84.2}
{"bond": "C-C", "radicals_formed": "vinyl radical, [CH]=C + Fc1ccc(C=CS[CH][SiH3])cc1", "bond_dissociation_enthalpy_kcal_per_mol": 89.3}
{"bond": "Si-H", "radicals_formed": "C=CC([SiH2])SC=Cc1ccc(F)cc1 + hydrogen atom, [H]", "bond_dissociation_enthalpy_kcal_per_mol": 92.3}
{"bond": "C-H", "radicals_formed": "C=CC([SiH3])S[C]=Cc1ccc(F)cc1 + hydrogen atom, [H]", "bond_dissociation_enthalpy_kcal_per_mol": 103.3}
{"bond": "C-H", "radicals_formed": "C=CC([SiH3])SC=[C]c1ccc(F)cc1 + hydrogen atom, [H]", "bond_dissociation_enthalpy_kcal_per_mol": 104.0}
{"bond": "C-H", "radicals_formed": "C=[C]C([SiH3])SC=Cc1ccc(F)cc1 + hydrogen atom, [H]", "bond_dissociation_enthalpy_kcal_per_mol": 107.2}
{"bond": "C-H", "radicals_formed": "C=CC([SiH3])SC=Cc1[c]cc(F)cc1 + hydrogen atom, [H]", "bond_dissociation_enthalpy_kcal_per_mol": 111.3}
{"bond": "C-H", "radicals_formed": "[CH]=CC([SiH3])SC=Cc1ccc(F)cc1 + hydrogen atom, [H]", "bond_dissociation_enthalpy_kcal_per_mol": 111.6}
{"bond": "C-H", "radicals_formed": "C=CC([SiH3])SC=Cc1c[c]c(F)cc1 + hydrogen atom, [H]", "bond_dissociation_enthalpy_kcal_per_mol": 115.0}
{"bond": "C-C", "radicals_formed": "[CH]=CSC([SiH3])C=C + Fc1cc[c]cc1", "bond_dissociation_enthalpy_kcal_per_mol": 117.6}
{"bond": "C-F", "radicals_formed": "C=CC([SiH3])SC=Cc1cc[c]cc1 + fluorine atom, [F]", "bond_dissociation_enthalpy_kcal_per_mol": 126.6}

CC(O)C(O)c1ccco1

{"bond": "C-C", "radicals_formed": "C[CH]O + O[CH]c1ccco1", "bond_dissociation_enthalpy_kcal_per_mol": 71.2}
{"bond": "C-O", "radicals_formed": "CC(O)[CH]c1ccco1 + hydroxyl radical, [OH]", "bond_dissociation_enthalpy_kcal_per_mol": 82.7}
{"bond": "C-H", "radicals_formed": "CC(O)[C](O)c1ccco1 + hydrogen atom, [H]", "bond_dissociation_enthalpy_kcal_per_mol": 83.2}
{"bond": "C-C", "radicals_formed": "methyl radical, [CH3] + O[CH]C(O)c1ccco1", "bond_dissociation_enthalpy_kcal_per_mol": 87.7}
{"bond": "C-H", "radicals_formed": "C[C](O)C(O)c1ccco1 + hydrogen atom, [H]", "bond_dissociation_enthalpy_kcal_per_mol": 93.9}
{"bond": "C-O", "radicals_formed": "C[CH]C(O)c1ccco1 + hydroxyl radical, [OH]", "bond_dissociation_enthalpy_kcal_per_mol": 98.1}
{"bond": "C-H", "radicals_formed": "[CH2]C(O)C(O)c1ccco1 + hydrogen atom, [H]", "bond_dissociation_enthalpy_kcal_per_mol": 102.8}
{"bond": "O-H", "radicals_formed": "CC([O])C(O)c1ccco1 + hydrogen atom, [H]", "bond_dissociation_enthalpy_kcal_per_mol": 107.0}
{"bond": "O-H", "radicals_formed": "CC(O)C([O])c1ccco1 + hydrogen atom, [H]", "bond_dissociation_enthalpy_kcal_per_mol": 107.7}
{"bond": "C-C", "radicals_formed": "CC(O)[CH]O + [c]1ccco1", "bond_dissociation_enthalpy_kcal_per_mol": 109.1}
{"bond": "C-H", "radicals_formed": "CC(O)C(O)c1cc[c]o1 + hydrogen atom, [H]", "bond_dissociation_enthalpy_kcal_per_mol": 120.0}
{"bond": "C-H", "radicals_formed": "CC(O)C(O)c1c[c]co1 + hydrogen atom, [H]", "bond_dissociation_enthalpy_kcal_per_mol": 120.0}
{"bond": "C-H", "radicals_formed": "CC(O)C(O)c1[c]cco1 + hydrogen atom, [H]", "bond_dissociation_enthalpy_kcal_per_mol": 120.4}